Computed forces (±0.009 eV/Å), one bond to hydrogen stretched or pressed. Atoms in the order of the SMILES, hydrogens last

molecule	bond	relaxed length (Å)	length (Å)	force on H, away from its neighbour (eV/Å)	energy above the relaxed shape (eV)
C[Si](C)(C)BC[Si](C)(C)C	C10–H30	1.090	1.003	3.732	0.150
CC(=O)[C@H]1C(=O)N[C@@H]1C1CCC1	C9–H19	1.093	1.202	-2.578	0.157
COP(=O)(CCCC[N+](=O)[O-])OC	C6–H20	1.090	1.417	-4.433	0.984
COC(C)(S)OC	C1–H10	1.089	1.198	-2.617	0.157
CSCCCC(=O)O	C1–H10	1.087	1.413	-4.567	1.007
NC[C@H]1CCN1	C3–H11	1.096	1.315	-3.659	0.498